## Calculated heats of reaction (gas phase, 298.15 K, ±0.6 kcal/mol)

| reaction | reaction enthalpy (kcal/mol) | Gibbs energy of reaction (kcal/mol) |
| --- | --- | --- |
| NCC1C=COC=C1 + bromine (BrBr) ⇌ NCC1C=COC(Br)C1Br | -25.9 | -14.0 |
| NCC1C=COC=C1 + hydrogen bromide (Br) ⇌ NCC1C=COC(Br)C1 | -14.8 | -3.6 |
| O=C(O)C1C=COC=C1 ⇌ C1=COC=CC1 + carbon dioxide (O=C=O) | -6.9 | -17.1 |
| O=C(O)C1C=COC=C1 + water (O) ⇌ O=C(O)C1C=COCC1O | -9.1 | 3.1 |
| O=CC1C=COC=C1 + water (O) ⇌ OC(O)C1C=COC=C1 | -9.1 | 2.8 |
| O=CC1C=COC=C1 + hydrogen chloride (Cl) ⇌ O=CC1C=COC(Cl)C1 | -14.2 | -2.8 |
| O=[N+]([O-])C1C=COC=C1 + hydrogen chloride (Cl) ⇌ O=[N+]([O-])C1C=COC(Cl)C1 | -11.7 | -0.6 |
| O=[N+]([O-])C1C=COC=C1 + hydrogen bromide (Br) ⇌ O=[N+]([O-])C1C=COCC1Br | -10.9 | 0.2 |